Reaction energies (computed, isolated molecules, 298.15 K, ±4 kJ/mol)

reaction                                                                                           type                                                   ΔH (kJ/mol)  Gibbs energy of reaction (kJ/mol)  log10 K
N#Cc1ccc(CC(=O)CC(O)C2CCC2)cc1 + C#N → N#Cc1ccc(CC(O)(C#N)CC(O)C2CCC2)cc1                          addition of hydrogen cyanide to the carbonyl group     -51.8        -2.7                               0.5
N#Cc1ccc(CC(=O)CC(O)C2CCC2)cc1 + ClCl → N#Cc1ccc(CC(=O)CC(O)C2CC(Cl)C2)cc1 + Cl                    chlorination of a saturated carbon                     -132.3       -129.5                             22.7
N#Cc1ccc(CC(=O)CC(O)C2CCC2)cc1 + O → NC(=O)c1ccc(CC(=O)CC(O)C2CCC2)cc1                             addition of water to the C≡N bond                      -75.0        -27.2                              4.8
N#Cc1ccc(CC(=O)CC(O)C2CCC2)cc1 + O → N#Cc1ccc(CC(O)(O)CC(O)C2CCC2)cc1                              hydration of the carbonyl group                        -33.8        16.0                               -2.8
N#Cc1ccc(CC(=O)CC(O)C2CCC2)cc1 + O[N+](=O)[O-] → N#Cc1ccc(CC(=O)CC(O)C2CCC2)c([N+](=O)[O-])c1 + O  nitration of the aromatic ring with nitric acid        -113.7       -104.9                             18.4
N#Cc1ccc(CC(=O)CC(O)C2CCC2)cc1 + C → CC(=O)Cc1ccc(C#N)cc1 + CC(O)C1CCC1                            exchange of groups with methane                        19.6         3.3                                -0.6
N#Cc1ccc(CC(=O)CC(O)C2CCC2)cc1 → N#Cc1ccc(CC(=O)C=CC2CCC2)cc1 + O                                  loss of water                                          46.2         -4.2                               0.7
N#Cc1ccc(CC(=O)CC(O)C2CCC2)cc1 → N#Cc1ccc(CC(=O)CC(=O)C2CCC2)cc1 + [H][H]                          loss of hydrogen from the alcohol                      64.6         27.2                               -4.8
NC(=O)C(O)CC(=O)COC(F)(F)F → NC(=O)C(=O)CC(=O)COC(F)(F)F + [H][H]                                  loss of hydrogen from the alcohol                      84.8         45.2                               -7.9
NC(=O)C(O)CC(=O)COC(F)(F)F + O → N + O=C(COC(F)(F)F)CC(O)C(=O)O                                    hydrolysis of the C(=O)-N bond                         24.7         25.5                               -4.5
NC(=O)C(O)CC(=O)COC(F)(F)F → NC(=O)C=CC(=O)COC(F)(F)F + O                                          loss of water                                          61.6         8.9                                -1.6
NC(=O)C(O)CC(=O)COC(F)(F)F + CO → COC(O)(COC(F)(F)F)CC(O)C(N)=O                                    addition of methanol to the carbonyl group             -42.1        12.8                               -2.2
NC(=O)C(O)CC(=O)COC(F)(F)F + ClCl → NC(=O)C(O)CC(=O)C(Cl)OC(F)(F)F + Cl                            chlorination of a saturated carbon                     -101.2       -98.9                              17.3
NC(=O)C(O)CC(=O)COC(F)(F)F + NO → NC(=O)C(O)CC(COC(F)(F)F)=NO + O                                  oxime formation                                        -45.2        -37.1                              6.5
NC(=O)C(O)CC(=O)COC(F)(F)F + C#N → N#CC(O)(COC(F)(F)F)CC(O)C(N)=O                                  addition of hydrogen cyanide to the carbonyl group     -34.7        13.4                               -2.3
NC(=O)C(O)CC(=O)COC(F)(F)F + O → NC(=O)C(O)CC(O)(O)COC(F)(F)F                                      hydration of the carbonyl group                        -34.5        19.1                               -3.3
NCC(O)CC(=O)Cc1ccc(Cl)cc1 → NCC(=O)CC(=O)Cc1ccc(Cl)cc1 + [H][H]                                    loss of hydrogen from the alcohol                      68.6         31.2                               -5.5
NCC(O)CC(=O)Cc1ccc(Cl)cc1 + ClCl → NCC(O)(Cl)CC(=O)Cc1ccc(Cl)cc1 + Cl                              chlorination of a saturated carbon                     -150.8       -145.0                             25.4
NCC(O)CC(=O)Cc1ccc(Cl)cc1 + ClCl → NCC(O)CC(=O)C(Cl)c1ccc(Cl)cc1 + Cl                              chlorination of a saturated carbon                     -108.9       -104.3                             18.3
NCC(O)CC(=O)Cc1ccc(Cl)cc1 + CO → COC(O)(Cc1ccc(Cl)cc1)CC(O)CN                                      addition of methanol to the carbonyl group             -38.4        21.5                               -3.8
NCC(O)CC(=O)Cc1ccc(Cl)cc1 + NO → NCC(O)CC(Cc1ccc(Cl)cc1)=NO + O                                    oxime formation                                        -45.0        -36.7                              6.4
NCC(O)CC(=O)Cc1ccc(Cl)cc1 → NCC=CC(=O)Cc1ccc(Cl)cc1 + O                                            loss of water                                          51.5         2.3                                -0.4
NCC(O)CC(=O)Cc1ccc(Cl)cc1 + O → NCC(O)CC(O)(O)Cc1ccc(Cl)cc1                                        hydration of the carbonyl group                        -26.6        26.7                               -4.7
NCC(O)CC(=O)Cc1ccc(Cl)cc1 → NC=CCC(=O)Cc1ccc(Cl)cc1 + O                                            loss of water                                          31.0         -17.1                              3.0
NCCC(=O)CC(O)Cc1ccccc1 + O[N+](=O)[O-] → NCCC(=O)CC(O)Cc1ccc([N+](=O)[O-])cc1 + O                  nitration of the aromatic ring with nitric acid        -130.7       -127.9                             22.4
NCCC(=O)CC(O)Cc1ccccc1 + NO → NCCC(CC(O)Cc1ccccc1)=NO + O                                          oxime formation                                        -36.5        -32.0                              5.6
NCCC(=O)CC(O)Cc1ccccc1 → NCCC(=O)C=CCc1ccccc1 + O                                                  loss of water                                          47.0         -5.8                               1.0
NCCC(=O)CC(O)Cc1ccccc1 + [H][H] → NCCC(O)CC(O)Cc1ccccc1                                            hydrogenation of the C=O bond                          -56.1        -19.6                              3.4
NCCC(=O)CC(O)Cc1ccccc1 + C → CCc1ccccc1 + NCCC(=O)CCO                                              exchange of groups with methane                        29.6         12.3                               -2.2
NCCC(=O)CC(O)Cc1ccccc1 + CO → COC(O)(CCN)CC(O)Cc1ccccc1                                            addition of methanol to the carbonyl group             -25.8        27.1                               -4.8
NCCC(=O)CC(O)Cc1ccccc1 + C → CCCN + O=CCC(O)Cc1ccccc1                                              exchange of groups with methane                        46.9         30.9                               -5.4
NCCC(=O)CC(O)Cc1ccccc1 + ClCl → NCCC(=O)CC(O)Cc1ccccc1Cl + Cl                                      chlorination of the aromatic ring                      -122.9       -122.8                             21.5
Nc1ccc(C(O)CC(=O)Cc2ccco2)cc1 + O → Nc1ccc(C(O)CC(O)(O)Cc2ccco2)cc1                                hydration of the carbonyl group                        -29.1        19.9                               -3.5
Nc1ccc(C(O)CC(=O)Cc2ccco2)cc1 + C → Cc1ccc(N)cc1 + O=C(CCO)Cc1ccco1                                exchange of groups with methane                        26.6         9.4                                -1.7
Nc1ccc(C(O)CC(=O)Cc2ccco2)cc1 → Nc1ccc(C(=O)CC(=O)Cc2ccco2)cc1 + [H][H]                            loss of hydrogen from the alcohol                      51.0         13.3                               -2.3
Nc1ccc(C(O)CC(=O)Cc2ccco2)cc1 + ClCl → Nc1ccc(C(O)CC(=O)Cc2ccc(Cl)o2)cc1 + Cl                      chlorination of the aromatic ring                      -112.9       -106.3                             18.6
Nc1ccc(C(O)CC(=O)Cc2ccco2)cc1 + ClCl → Nc1ccc(C(O)C(Cl)C(=O)Cc2ccco2)cc1 + Cl                      chlorination of a saturated carbon                     -107.9       -105.1                             18.4
Nc1ccc(C(O)CC(=O)Cc2ccco2)cc1 + O[N+](=O)[O-] → Nc1ccc(C(O)CC(=O)Cc2ccco2)c([N+](=O)[O-])c1 + O    nitration of the aromatic ring with nitric acid        -124.1       -116.2                             20.4
Nc1ccc(C(O)CC(=O)Cc2ccco2)cc1 + CN → CN=C(Cc1ccco1)CC(O)c1ccc(N)cc1 + O                            imine formation with methylamine                       -2.3         2.1                                -0.4
Nc1ccc(C(O)CC(=O)Cc2ccco2)cc1 + O[N+](=O)[O-] → Nc1ccc(C(O)CC(=O)Cc2ccc([N+](=O)[O-])o2)cc1 + O    nitration of the aromatic ring with nitric acid        -107.4       -95.5                              16.7
Nc1ccc(CC(=O)CC(O)Br)cc1 → Nc1ccc(CC(=O)C=CBr)cc1 + O                                              loss of water                                          68.6         17.5                               -3.1
Nc1ccc(CC(=O)CC(O)Br)cc1 + N → Nc1ccc(CC(=O)CC(N)O)cc1 + Br                                        exchange of bromine for amino                          4.4          5.4                                -0.9
Nc1ccc(CC(=O)CC(O)Br)cc1 + ClCl → Nc1ccc(CC(=O)CC(O)(Cl)Br)cc1 + Cl                                chlorination of a saturated carbon                     -112.1       -107.2                             18.8
Nc1ccc(CC(=O)CC(O)Br)cc1 + CN → CN=C(Cc1ccc(N)cc1)CC(O)Br + O                                      imine formation with methylamine                       -10.1        -5.6                               1.0
Nc1ccc(CC(=O)CC(O)Br)cc1 → Nc1ccc(CC(=O)C=CO)cc1 + Br                                              loss of hydrogen bromide                               34.3         -11.1                              1.9
Nc1ccc(CC(=O)CC(O)Br)cc1 + CO → COC(O)(Cc1ccc(N)cc1)CC(O)Br                                        addition of methanol to the carbonyl group             -32.5        23.1                               -4.0
Nc1ccc(CC(=O)CC(O)Br)cc1 + NO → Nc1ccc(CC(CC(O)Br)=NO)cc1 + O                                      oxime formation                                        -42.0        -34.0                              5.9
Nc1ccc(CC(=O)CC(O)Br)cc1 + O[N+](=O)[O-] → Nc1ccc(CC(=O)CC(O)Br)cc1[N+](=O)[O-] + O                nitration of the aromatic ring with nitric acid        -124.0       -116.7                             20.4
Nc1ccc(CC(=O)CC(O)C=O)cc1 + CN → CN=C(Cc1ccc(N)cc1)CC(O)C=O + O                                    imine formation with methylamine                       -5.6         -1.2                               0.2
Nc1ccc(CC(=O)CC(O)C=O)cc1 + CO → COC(O)(Cc1ccc(N)cc1)CC(O)C=O                                      addition of methanol to the carbonyl group             -36.8        18.7                               -3.3
Nc1ccc(CC(=O)CC(O)C=O)cc1 + C → C=O + CC(O)CC(=O)Cc1ccc(N)cc1                                      exchange of groups with methane                        36.9         31.3                               -5.5
Nc1ccc(CC(=O)CC(O)C=O)cc1 + O → Nc1ccc(CC(O)(O)CC(O)C=O)cc1                                        hydration of the carbonyl group                        -36.6        15.9                               -2.8
Nc1ccc(CC(=O)CC(O)C=O)cc1 + OO → Nc1ccc(CC(=O)CC(O)C(=O)O)cc1 + O                                  oxidation of the C(=O)-H group with hydrogen peroxide  -370.6       -361.7                             63.4
Nc1ccc(CC(=O)CC(O)C=O)cc1 → Nc1ccc(CC(=O)CC(=O)C=O)cc1 + [H][H]                                    loss of hydrogen from the alcohol                      85.3         49.3                               -8.6
Nc1ccc(CC(=O)CC(O)C=O)cc1 + C#N → N#CC(O)C(O)CC(=O)Cc1ccc(N)cc1                                    addition of hydrogen cyanide to the carbonyl group     -65.8        -16.5                              2.9
Nc1ccc(CC(=O)CC(O)C=O)cc1 + C#N → N#CC(O)(Cc1ccc(N)cc1)CC(O)C=O                                    addition of hydrogen cyanide to the carbonyl group     -52.3        -2.8                               0.5
Nc1ccc(CC(=O)CC(O)CC(=O)O)cc1 + ClCl → Nc1ccc(CC(=O)CC(O)CC(=O)O)cc1Cl + Cl                        chlorination of the aromatic ring                      -122.0       -123.0                             21.6
Nc1ccc(CC(=O)CC(O)CC(=O)O)cc1 + C#N → N#CC(O)(Cc1ccc(N)cc1)CC(O)CC(=O)O                            addition of hydrogen cyanide to the carbonyl group     -54.0        -9.2                               1.6
Nc1ccc(CC(=O)CC(O)CC(=O)O)cc1 + CO → COC(O)(Cc1ccc(N)cc1)CC(O)CC(=O)O                              addition of methanol to the carbonyl group             -34.5        18.0                               -3.1
Nc1ccc(CC(=O)CC(O)CC(=O)O)cc1 → CC(O)CC(=O)Cc1ccc(N)cc1 + O=C=O                                    loss of carbon dioxide                                 -25.0        -76.6                              13.4
Nc1ccc(CC(=O)CC(O)CC(=O)O)cc1 + C → CC(=O)O + CC(O)CC(=O)Cc1ccc(N)cc1                              exchange of groups with methane                        13.0         -5.1                               0.9
Nc1ccc(CC(=O)CC(O)CC(=O)O)cc1 + ClCl → Nc1ccc(CC(=O)CC(O)(Cl)CC(=O)O)cc1 + Cl                      chlorination of a saturated carbon                     -136.8       -137.1                             24.0
Nc1ccc(CC(=O)CC(O)CC(=O)O)cc1 + C → CCc1ccc(N)cc1 + O=CCC(O)CC(=O)O                                exchange of groups with methane                        48.7         29.7                               -5.2
Nc1ccc(CC(=O)CC(O)CC(=O)O)cc1 + CN → CN=C(Cc1ccc(N)cc1)CC(O)CC(=O)O + O                            imine formation with methylamine                       -2.7         -0.4                               0.1
O=C(CBr)CC(O)C(=O)O → O=C(O)C=CC(=O)CBr + O                                                        loss of water                                          49.2         -1.6                               0.3
O=C(CBr)CC(O)C(=O)O + ClCl → O=C(O)C(O)C(Cl)C(=O)CBr + Cl                                          chlorination of a saturated carbon                     -101.9       -100.2                             17.5
O=C(CBr)CC(O)C(=O)O + CN → CN=C(CBr)CC(O)C(=O)O + O                                                imine formation with methylamine                       -17.3        -10.2                              1.8
O=C(CBr)CC(O)C(=O)O + CO → COC(O)(CBr)CC(O)C(=O)O                                                  addition of methanol to the carbonyl group             -57.2        2.0                                -0.4
O=C(CBr)CC(O)C(=O)O + [H][H] → O=C(O)C(O)CC(O)CBr                                                  hydrogenation of the C=O bond                          -75.4        -37.1                              6.5
O=C(CBr)CC(O)C(=O)O + ClCl → O=C(CC(O)C(=O)O)C(Cl)Br + Cl                                          chlorination of a saturated carbon                     -100.5       -98.2                              17.2
O=C(CBr)CC(O)C(=O)O + Cl → O=C(CCl)CC(O)C(=O)O + Br                                                exchange of bromine for chlorine                       11.2         10.4                               -1.8
O=C(CBr)CC(O)C(=O)O + CN → CNC(=O)C(O)CC(=O)CBr + O                                                condensation of the acid with methylamine              -45.9        -43.2                              7.6
O=C(CBr)CC(O)Oc1ccccc1 + N → NCC(=O)CC(O)Oc1ccccc1 + Br                                            exchange of bromine for amino                          6.8          7.1                                -1.2
O=C(CBr)CC(O)Oc1ccccc1 + C → CBr + CC(=O)CC(O)Oc1ccccc1                                            exchange of groups with methane                        2.9          -4.8                               0.8
O=C(CBr)CC(O)Oc1ccccc1 + C → CCBr + O=CCC(O)Oc1ccccc1                                              exchange of groups with methane                        31.7         20.3                               -3.6
O=C(CBr)CC(O)Oc1ccccc1 → O=C(C=COc1ccccc1)CBr + O                                                  loss of water                                          63.0         13.0                               -2.3
O=C(CBr)CC(O)Oc1ccccc1 + O → OC(CC(O)(O)CBr)Oc1ccccc1                                              hydration of the carbonyl group                        -40.0        11.6                               -2.0
O=C(CBr)CC(O)Oc1ccccc1 + CO → COC(O)(CBr)CC(O)Oc1ccccc1                                            addition of methanol to the carbonyl group             -43.7        13.0                               -2.3
O=C(CBr)CC(O)Oc1ccccc1 + NO → ON=C(CBr)CC(O)Oc1ccccc1 + O                                          oxime formation                                        -51.6        -43.6                              7.6
O=C(CBr)CC(O)Oc1ccccc1 + CN → CN=C(CBr)CC(O)Oc1ccccc1 + O                                          imine formation with methylamine                       -1.2         5.8                                -1.0
O=C(CC(O)CCl)C[N+](=O)[O-] → O=C(C=CCCl)C[N+](=O)[O-] + O                                          loss of water                                          52.9         3.6                                -0.6
O=C(CC(O)CCl)C[N+](=O)[O-] + O → O=[N+]([O-])CC(O)(O)CC(O)CCl                                      hydration of the carbonyl group                        -47.9        5.0                                -0.9
O=C(CC(O)CCl)C[N+](=O)[O-] + 3 [H][H] → NCC(=O)CC(O)CCl + 2 O                                      reduction of the nitro group with hydrogen             -455.9       -443.4                             77.7
O=C(CC(O)CCl)C[N+](=O)[O-] + CO → COC(O)(CC(O)CCl)C[N+](=O)[O-]                                    addition of methanol to the carbonyl group             -40.1        17.2                               -3.0
O=C(CC(O)CCl)C[N+](=O)[O-] → O=C(CC=CCl)C[N+](=O)[O-] + O                                          loss of water                                          59.4         10.4                               -1.8
O=C(CC(O)CCl)C[N+](=O)[O-] + C → CCC(=O)C[N+](=O)[O-] + OCCCl                                      exchange of groups with methane                        24.5         12.6                               -2.2
O=C(CC(O)CCl)C[N+](=O)[O-] + C#N → N#CC(O)(CC(O)CCl)C[N+](=O)[O-]                                  addition of hydrogen cyanide to the carbonyl group     -52.7        -2.8                               0.5
O=C(CC(O)CCl)C[N+](=O)[O-] + O → O=C(CC(O)CO)C[N+](=O)[O-] + Cl                                    exchange of chlorine for hydroxyl                      18.2         20.3                               -3.6
O=C(CC1CCC1)CC(O)C(F)F + CO → COC(O)(CC1CCC1)CC(O)C(F)F                                            addition of methanol to the carbonyl group             -35.0        22.7                               -4.0
O=C(CC1CCC1)CC(O)C(F)F + C → CCC(O)C(F)F + O=CCC1CCC1                                              exchange of groups with methane                        45.6         33.2                               -5.8
O=C(CC1CCC1)CC(O)C(F)F + ClCl → O=C(CC1CCC1)CC(O)(Cl)C(F)F + Cl                                    chlorination of a saturated carbon                     -135.2       -130.1                             22.8
O=C(CC1CCC1)CC(O)C(F)F → O=C(CC(=O)C(F)F)CC1CCC1 + [H][H]                                          loss of hydrogen from the alcohol                      100.5        61.7                               -10.8
O=C(CC1CCC1)CC(O)C(F)F + C → CCC(=O)CC1CCC1 + OCC(F)F                                              exchange of groups with methane                        32.7         18.8                               -3.3
O=C(CC1CCC1)CC(O)C(F)F + NO → ON=C(CC1CCC1)CC(O)C(F)F + O                                          oxime formation                                        -41.6        -33.8                              5.9
O=C(CC1CCC1)CC(O)C(F)F + [H][H] → CCCCCC(=O)CC(O)C(F)F                                             opening of the four-membered ring with hydrogen        -141.2       -113.0                             19.8
O=C(CC1CCC1)CC(O)C(F)F + CN → CN=C(CC1CCC1)CC(O)C(F)F + O                                          imine formation with methylamine                       -3.8         1.9                                -0.3